# Proton affinities of N#CC1=CC(=O)OC1=O (computed, gas phase, 298.15 K, ±2 kJ/mol)

| ion formed | atom | proton affinity (kJ/mol) |
| --- | --- | --- |
| N#CC1=CC(=[OH+])OC1=O | O | 719 |
| N#CC1=CC(=O)OC1=[OH+] | O | 719 |
| [NH+]#CC1=CC(=O)OC1=O | N | 715 |